Tautomers, calculated (gas phase, 298.15 K, ±0.6 kcal/mol)

tautomer A	tautomer B	ΔH (A to B) (kcal/mol)	ΔG (A to B) (kcal/mol)	B at equilibrium (%)
CC(=O)Nc1cc(C(=O)O)ccn1	CC(O)=Nc1cc(C(=O)O)ccn1	6.0	7.0	<1
CC(=O)Nc1cc(C(=O)O)ccn1	C=C(O)Nc1cc(C(=O)O)ccn1	21.4	22.3	<1
CC(=O)Nc1cc(C(=O)O)ccn1	CC(=O)N=c1cc(C(=O)O)cc[nH]1	8.4	8.9	<1
CC(=O)Nc1cc(C(=O)O)ccn1	C=C(O)N=c1cc(C(=O)O)cc[nH]1	33.7	34.6	<1
CC(=O)Nc1cc(C(C)(C)C)ccn1	C=C(O)N=c1cc(C(C)(C)C)cc[nH]1	33.1	34.1	<1
CC(=O)Nc1cc(C(C)(C)C)ccn1	CC(O)=Nc1cc(C(C)(C)C)ccn1	6.3	7.2	<1
CC(=O)Nc1cc(C(C)(C)C)ccn1	C=C(O)Nc1cc(C(C)(C)C)ccn1	21.3	22.2	<1
CC(=O)Nc1cc(C(C)(C)C)ccn1	CC(=O)N=c1cc(C(C)(C)C)cc[nH]1	7.8	8.3	<1
CC(=O)Nc1cc(C(C)=O)ccn1	C=C(O)N=c1cc(C(C)=O)cc[nH]1	33.9	34.7	<1
CC(=O)Nc1cc(C(C)=O)ccn1	C=C(O)c1ccnc(N=C(C)O)c1	17.5	18.9	<1
CC(=O)Nc1cc(C(C)=O)ccn1	C=C(O)c1ccnc(NC(C)=O)c1	11.3	11.7	<1
CC(=O)Nc1cc(C(C)=O)ccn1	C=C(O)Nc1cc(C(=C)O)ccn1	32.5	33.8	<1